Geometry and vibrations (calculated, isolated molecules, Å, at the energy minimum)

C=C[C@@H]1C[C@H]1/C=C/NC(C)=O, C9H13NO

24
C=C[C@@H]1C[C@H]1/C=C/NC(C)=O C9H13NO
H -3.325 -0.176 -4.567
N 1.166 0.505 2.103
H -2.383 -0.086 -0.586
H 3.882 0.890 3.529
C -0.554 0.517 0.419
H -2.000 1.466 -3.404
C 2.201 -0.132 2.736
C 2.864 0.657 3.837
C 0.450 -0.085 1.060
C -0.757 -1.238 -1.493
H 0.082 0.651 -2.226
H -2.473 -1.547 -3.672
H 0.912 1.429 2.403
H 0.789 -1.083 0.828
H 2.920 0.031 4.723
H -0.852 1.518 0.719
H 2.344 1.581 4.077
H -1.454 -2.002 -1.802
H 0.231 -1.600 -1.255
C -0.853 0.113 -2.138
C -1.856 0.414 -3.182
C -1.306 -0.091 -0.698
C -2.591 -0.485 -3.838
O 2.565 -1.248 2.426

Harmonic vibrations (cm^-1): 16, 36, 55, 64, 86, 118, 181, 227, 251, 309, 351, 407, 439, 503, 540, 580, 626, 641, 666, 796, 826, 880, 912, 919, 931, 973, 986, 1009, 1015, 1044, 1058, 1069, 1083, 1109, 1130, 1153, 1212, 1235, 1257, 1314, 1321, 1329, 1354, 1406, 1430, 1464, 1479, 1495, 1504, 1538, 1689, 1728, 1763, 3058, 3129, 3140, 3141, 3146, 3152, 3153, 3155, 3160, 3226, 3240, 3243, 3648
Zero-point energy: 5.523 eV
Entropy at 298.15 K (vibrations below 60 cm^-1 counted as 60): 466.5 J/(mol K)
Rotational constants (GHz): 4.445, 0.354, 0.339

C=C[C@@H]1C[C@H]1/C=C\NC(C)=O, C9H13NO

24
C=C[C@@H]1C[C@H]1/C=C\NC(C)=O C9H13NO
H 1.310 0.876 -1.736
C -0.363 0.049 -2.876
H -0.261 -0.358 4.130
H 1.625 -1.664 -1.879
C -0.502 1.886 -1.042
H -1.173 2.728 0.798
H 0.441 -1.030 2.637
O -0.912 1.901 3.056
H 1.323 0.181 3.576
N -0.153 0.954 1.139
C 0.333 -0.136 3.249
C 0.229 0.784 -1.715
H -0.371 -2.782 0.162
C -0.316 1.000 2.501
H 0.333 0.170 0.736
H -1.348 0.345 -3.205
H 1.297 -3.453 -0.268
C 0.705 -1.714 -1.304
C -0.654 1.933 0.286
H -1.204 -0.734 -0.995
H -0.910 2.692 -1.635
C -0.272 -0.642 -1.540
C 0.539 -2.700 -0.419
H 0.304 -0.287 -3.656

Harmonic vibrations (cm^-1): 46, 53, 59, 66, 112, 138, 178, 228, 247, 341, 361, 429, 442, 519, 575, 618, 639, 665, 686, 740, 818, 842, 908, 920, 949, 977, 997, 999, 1016, 1024, 1056, 1059, 1078, 1115, 1132, 1163, 1225, 1237, 1251, 1282, 1308, 1326, 1376, 1404, 1426, 1471, 1478, 1496, 1501, 1527, 1685, 1707, 1766, 3053, 3121, 3128, 3138, 3143, 3145, 3161, 3164, 3189, 3235, 3236, 3239, 3619
Zero-point energy: 5.532 eV
Entropy at 298.15 K (vibrations below 60 cm^-1 counted as 60): 461.0 J/(mol K)
Rotational constants (GHz): 1.579, 0.706, 0.508

C=C[C@@H]1C[C@@H]1/C=C\OC(F)(F)F, C8H9F3O

21
C=C[C@@H]1C[C@@H]1/C=C\OC(F)(F)F C8H9F3O
C 1.265 1.699 0.849
H 0.240 -1.430 -2.454
C 0.406 0.016 -0.898
H 1.359 2.410 0.039
H -0.265 1.097 2.320
F 1.422 -3.634 -2.303
H -2.594 1.909 2.302
F -0.572 -3.744 -1.523
H 0.118 0.810 -1.572
H -3.267 2.717 0.782
H 1.085 -0.487 1.088
F 1.089 -4.397 -0.315
C -0.131 1.343 1.276
H 2.033 1.761 1.604
C 0.719 0.342 0.500
C 0.460 -1.202 -1.424
C -2.446 2.222 1.277
C 0.696 -3.493 -1.190
H -1.175 2.337 -0.375
C -1.289 2.004 0.650
O 0.847 -2.280 -0.633

Harmonic vibrations (cm^-1): 9, 23, 67, 93, 106, 183, 206, 240, 307, 377, 422, 445, 449, 558, 576, 623, 634, 698, 735, 750, 801, 826, 873, 919, 922, 924, 954, 1003, 1010, 1027, 1066, 1087, 1134, 1191, 1206, 1214, 1248, 1268, 1280, 1322, 1324, 1356, 1369, 1462, 1474, 1500, 1692, 1736, 3141, 3146, 3155, 3168, 3191, 3200, 3236, 3237, 3242
Zero-point energy: 4.302 eV
Entropy at 298.15 K (vibrations below 60 cm^-1 counted as 60): 454.8 J/(mol K)
Rotational constants (GHz): 2.051, 0.364, 0.347

C=C[C@@H]1C[C@@H]1/C=C/SC, C8H12S

21
C=C[C@@H]1C[C@@H]1/C=C/SC C8H12S
H 2.945 -3.982 -1.404
H -0.705 2.305 1.537
C 2.736 -3.029 -0.926
S 1.472 -2.210 -1.916
C 0.211 -0.064 -0.826
H 1.072 1.741 -0.009
C -2.521 0.534 2.354
C 0.119 1.279 -0.232
H 2.383 -3.203 0.087
H -0.711 -0.557 -1.111
H 2.314 -0.230 -0.778
H -3.279 -0.200 2.587
H -2.391 -0.009 0.342
H 3.648 -2.436 -0.907
H -2.183 1.175 3.157
C 1.370 -0.688 -1.055
H -0.756 3.259 -0.768
H -1.714 1.820 -1.345
C -0.986 2.212 -0.649
C -1.000 1.635 0.741
C -2.023 0.648 1.122

Harmonic vibrations (cm^-1): 31, 64, 106, 120, 121, 173, 228, 258, 313, 331, 403, 451, 516, 698, 735, 796, 808, 817, 859, 889, 920, 956, 964, 977, 992, 1001, 1012, 1037, 1063, 1129, 1173, 1209, 1248, 1255, 1310, 1331, 1357, 1358, 1398, 1474, 1476, 1491, 1497, 1668, 1691, 3046, 3135, 3139, 3140, 3146, 3150, 3153, 3162, 3162, 3172, 3235, 3242
Zero-point energy: 4.810 eV
Entropy at 298.15 K (vibrations below 60 cm^-1 counted as 60): 431.9 J/(mol K)
Rotational constants (GHz): 2.721, 0.544, 0.490

C=C[C@@H]1C[C@@H]1/C=C\SC, C8H12S

21
C=C[C@@H]1C[C@@H]1/C=C\SC C8H12S
H 1.879 -0.659 -1.984
H 1.397 -2.212 0.647
H -4.127 1.376 -1.026
C 3.100 -0.520 1.820
H -3.814 2.342 0.440
C -1.300 1.163 -0.259
C 1.315 -1.365 -1.390
H 3.789 0.217 2.204
H 0.620 1.297 -1.031
C -0.134 0.626 -0.638
H 2.586 0.609 0.139
H -0.655 -1.455 -0.397
H 2.970 -1.429 2.391
C -3.982 1.341 0.051
H 1.186 -2.339 -1.837
H -1.469 2.228 -0.356
C 1.486 -1.282 0.102
H -4.869 0.923 0.520
C 2.432 -0.316 0.684
C 0.195 -0.806 -0.561
S -2.605 0.261 0.481

Harmonic vibrations (cm^-1): 24, 38, 86, 122, 154, 180, 238, 251, 312, 378, 425, 538, 580, 689, 730, 752, 761, 801, 838, 884, 918, 945, 951, 977, 994, 1010, 1010, 1026, 1064, 1132, 1146, 1210, 1239, 1260, 1321, 1335, 1357, 1361, 1420, 1473, 1478, 1492, 1496, 1658, 1691, 3049, 3138, 3138, 3145, 3151, 3152, 3158, 3162, 3169, 3176, 3233, 3240
Zero-point energy: 4.814 eV
Entropy at 298.15 K (vibrations below 60 cm^-1 counted as 60): 428.4 J/(mol K)
Rotational constants (GHz): 3.023, 0.585, 0.547